Enthalpies of isomers, calculated (gas phase, 298.15 K)

C7H12O2 (±0.19 kcal/mol):

isomer                    relative enthalpy (kcal/mol)
C=C(C)[C@@H]1O[C@H]1CCO   0.0
C=C(C)[C@@H]1O[C@@H]1CCO  1.2

C7H11ClF2O (±0.2 kcal/mol):

isomer                               relative enthalpy (kcal/mol)
C[C@@H]1CO[C@@H](C(F)F)[C@@H](Cl)C1  0.0
C[C@@H]1CO[C@@H](C(F)F)[C@H](Cl)C1   0.6
C[C@@H]1CO[C@H](C(F)F)[C@@H](Cl)C1   2.6
C[C@@H]1CO[C@H](C(F)F)[C@H](Cl)C1    2.8

C7H5N3O4 (±0.6 kcal/mol):

isomer                            relative enthalpy (kcal/mol)
N#Cn1nc(C(=O)OC=O)cc1CO           0.0
CC(=O)Oc1ccc(C(=O)N=[N+]=[N-])o1  7.2
COC(=O)c1ccc(C(=O)N=[N+]=[N-])o1  8.7
Nc1cc([N+](=O)[O-])c2oc(O)nc2c1   22.7
COc1nonc1C(=O)c1cocn1             45.4

C15H14O3 (±0.8 kcal/mol):

isomer                          relative enthalpy (kcal/mol)
COCOC(=O)c1cccc(-c2ccccc2)c1    0.0
COc1ccc(-c2ccc(OC(C)=O)cc2)cc1  1.1
CC(=O)Oc1cccc(OCc2ccccc2)c1     3.0
O=C(/C=C/Cc1ccccc1)OCc1ccco1    22.2